## Conformers (computed, isolated molecules, atoms numbered as in the SMILES, hydrogens last, ±0.4 kJ/mol)

### NN[C@@H]1N[C@@H]2CN[C@H]2[C@@H]1OC(F)(F)F

conformer: shape, ΔE (kJ/mol)
- 1: H15-N1-N2-C3 -160°; N1-N2-C3-N4 -57°; C8-C9-O10-C11 73°; C9-O10-C11-F12 179°, 0.00
- 2: H15-N1-N2-C3 34°; N1-N2-C3-N4 -153°; C8-C9-O10-C11 67°; C9-O10-C11-F12 -64°, 1.98
- 3: H15-N1-N2-C3 86°; N1-N2-C3-N4 46°; C8-C9-O10-C11 152°; C9-O10-C11-F12 -70°, 8.18
- 4: H15-N1-N2-C3 86°; N1-N2-C3-N4 48°; C8-C9-O10-C11 86°; C9-O10-C11-F12 64°, 10.38
- 5: H15-N1-N2-C3 152°; N1-N2-C3-N4 -168°; C8-C9-O10-C11 79°; C9-O10-C11-F12 61°, 10.64

### NN[C@@H]1N[C@@H]2CN[C@H]2[C@H]1OC(F)(F)F

- 1: H15-N1-N2-C3 36°; N1-N2-C3-N4 -52°; C8-C9-O10-C11 -99°; C9-O10-C11-F12 53°, 0.00
- 2: H15-N1-N2-C3 -155°; N1-N2-C3-N4 -163°; C8-C9-O10-C11 -100°; C9-O10-C11-F12 -67°, 0.04
- 3: H15-N1-N2-C3 36°; N1-N2-C3-N4 -53°; C8-C9-O10-C11 -158°; C9-O10-C11-F12 -179°, 1.70
- 4: H15-N1-N2-C3 -30°; N1-N2-C3-N4 45°; C8-C9-O10-C11 -92°; C9-O10-C11-F12 177°, 3.48
- 5: H15-N1-N2-C3 164°; N1-N2-C3-N4 58°; C8-C9-O10-C11 -157°; C9-O10-C11-F12 -58°, 3.53

### NN[C@@H]1NCC[C@@H](C(=O)O)CS1

- 1: H13-N1-N2-C3 -36°; N1-N2-C3-N4 177°; C6-C7-C8-O9 -4°; C7-C8-O10-H23 -180°, 0.00
- 2: H13-N1-N2-C3 -36°; N1-N2-C3-N4 -74°; C6-C7-C8-O9 -3°; C7-C8-O10-H23 -180°, 5.59
- 3: H13-N1-N2-C3 -36°; N1-N2-C3-N4 177°; C6-C7-C8-O9 177°; C7-C8-O10-H23 -180°, 5.61
- 4: H13-N1-N2-C3 -89°; N1-N2-C3-N4 -64°; C6-C7-C8-O9 129°; C7-C8-O10-H23 -180°, 16.26
- 5: H13-N1-N2-C3 -70°; N1-N2-C3-N4 69°; C6-C7-C8-O9 58°; C7-C8-O10-H23 -179°, 17.03